**Calculated deprotonation enthalpies (gas phase, 298.15 K, from a machine-learned potential, ±0.5 kcal/mol)**

COC(=O)CNCS:

{"ion_formed": "COC(=O)CNC[S-]", "atom": "S", "deprotonation_enthalpy_kcal_per_mol": 347.4}
{"ion_formed": "COC(=O)[CH-]NCS", "atom": "C", "deprotonation_enthalpy_kcal_per_mol": 362.6}

CC(C)(C)CC(N)CCN:

{"ion_formed": "CC(C)(C)CC(N)CC[NH-]", "atom": "N", "deprotonation_enthalpy_kcal_per_mol": 387.8}
{"ion_formed": "CC(C)(C)CC([NH-])CCN", "atom": "N", "deprotonation_enthalpy_kcal_per_mol": 388.1}